Calculated positions (Å), displacements from the relaxed shape (Å), forces (kJ/mol/Å, ±0.9) and work on the way back, half of force times distance (kJ/mol), distorted molecules. Atoms in the order of the SMILES, hydrogens last

**O=[N+]([O-])[C@H]1O[C@H]1c1ccc(F)cc1**

Positions:
O1 3.028 1.389 -0.315
N2 2.023 1.491 -0.990
O3 1.691 0.995 -2.071
C4 0.928 2.305 -0.357
O5 -0.398 2.339 -1.029
C6 -0.198 1.656 0.193
C7 -0.374 0.158 0.232
C8 -0.562 -0.517 -0.823
C9 -0.830 -2.019 -0.859
C10 -0.890 -2.498 0.409
F11 -1.102 -3.846 0.313
C12 -0.704 -1.820 1.559
C13 -0.312 -0.554 1.495
H14 1.392 3.261 0.054
H15 -0.649 2.175 1.145
H16 -0.822 0.027 -1.828
H17 -1.123 -2.183 -1.870
H18 -0.501 -2.381 2.409
H19 -0.142 -0.080 2.576

Displacements:
O1 0.017 -0.062 0.114
N2 0.082 0.008 0.030
O3 0.028 0.098 -0.024
C4 0.017 -0.021 0.008
O5 -0.065 -0.038 -0.061
C6 0.034 -0.009 -0.085
C7 0.079 -0.041 -0.036
C8 0.169 -0.023 0.084
C9 0.107 -0.152 0.018
C10 -0.034 0.025 0.071
F11 -0.053 0.003 -0.058
C12 -0.117 0.042 0.035
C13 0.080 -0.065 0.014
H14 0.029 0.025 0.052
H15 0.012 -0.024 0.024
H16 -0.041 -0.018 0.013
H17 0.030 0.243 -0.096
H18 0.036 0.034 -0.039
H19 0.044 -0.129 0.180

Forces:
O1 17.9 -27.5 -59.2
N2 -246.6 22.8 -66.7
O3 153.1 -0.7 87.5
C4 112.6 218.6 -76.3
O5 208.2 12.6 72.2
C6 -216.7 -45.9 330.4
C7 151.6 302.3 578.3
C8 -279.4 -432.4 -730.0
C9 74.8 661.0 76.4
C10 -71.3 -339.3 -462.6
F11 -21.8 -24.3 178.8
C12 100.9 -116.5 43.3
C13 -6.3 386.9 204.1
H14 -95.5 -129.4 -66.3
H15 68.8 -88.2 -180.1
H16 101.8 -94.4 190.6
H17 -12.3 -180.8 -1.5
H18 -33.1 -78.0 154.2
H19 -6.7 -46.6 -272.8

Work:
O1 2.4
N2 11.0
O3 -1.1
C4 1.6
O5 9.2
C6 17.5
C7 10.6
C8 49.3
C9 45.5
C10 19.5
F11 4.6
C12 7.6
C13 11.4
H14 4.7
H15 0.7
H16 0.0
H17 22.1
H18 4.9
H19 21.7

Sum of the work: 243.4 kJ/mol. Energy above the relaxed shape: 253.9 kJ/mol

**C=C/C=C/OCC(=C)C(C)(C)C**

Positions:
C1 2.592 -0.636 3.437
C2 2.794 -1.250 2.203
C3 1.890 -1.181 1.119
C4 2.014 -1.784 -0.088
O5 1.262 -1.870 -1.107
C6 -0.031 -1.318 -1.003
C7 -0.109 0.159 -1.103
C8 0.959 0.890 -1.615
C9 -1.437 0.767 -0.714
C10 -1.533 2.316 -1.242
C11 -1.594 0.734 0.871
C12 -2.674 -0.001 -1.367
H13 1.703 -0.158 3.662
H14 3.402 -0.662 4.197
H15 3.764 -1.672 2.030
H16 0.909 -0.627 1.324
H17 3.021 -2.286 -0.161
H18 -0.524 -1.688 -0.095
H19 -0.617 -1.822 -1.792
H20 1.841 0.381 -1.846
H21 0.908 1.881 -1.711
H22 -0.821 2.969 -0.692
H23 -1.471 2.403 -2.260
H24 -2.489 2.673 -0.854
H25 -2.549 1.220 1.115
H26 -1.588 -0.234 1.146
H27 -0.727 1.318 1.254
H28 -2.526 0.019 -2.398
H29 -3.546 0.514 -1.240
H30 -2.587 -0.994 -1.106

Displacements:
C1 -0.022 0.022 0.005
C2 -0.006 -0.041 -0.022
C3 0.068 -0.001 -0.035
C4 -0.061 -0.019 -0.062
O5 -0.009 -0.022 0.003
C6 0.009 0.004 -0.018
C7 0.016 -0.022 0.028
C8 0.040 0.022 -0.024
C9 0.020 -0.040 0.029
C10 0.017 0.055 -0.049
C11 0.023 -0.033 0.088
C12 -0.063 -0.029 0.021
H13 0.013 -0.007 -0.015
H14 0.025 0.043 0.005
H15 0.027 0.040 0.016
H16 0.016 0.030 -0.012
H17 0.004 -0.025 0.055
H18 -0.052 -0.039 -0.060
H19 -0.012 -0.024 -0.007
H20 -0.004 0.017 -0.017
H21 0.023 -0.056 0.021
H22 -0.025 0.090 0.014
H23 -0.044 0.052 0.013
H24 0.039 0.012 0.072
H25 0.020 0.003 0.048
H26 0.018 0.018 -0.024
H27 0.089 -0.009 -0.012
H28 -0.013 -0.002 0.076
H29 0.015 0.013 -0.105
H30 0.068 0.009 -0.067

Forces:
C1 250.5 -195.9 -179.1
C2 41.9 152.4 241.6
C3 -360.0 86.6 -71.8
C4 456.1 -36.3 389.7
O5 -173.0 -16.0 -255.0
C6 -96.9 -99.7 -7.7
C7 150.3 173.6 -136.6
C8 -289.6 -429.4 176.5
C9 -108.6 177.1 -27.0
C10 -9.3 -154.2 449.8
C11 48.1 388.8 -275.3
C12 386.5 141.2 24.2
H13 -153.3 84.5 40.2
H14 -77.2 -0.9 -62.2
H15 35.2 -41.3 -9.2
H16 141.7 -68.5 -17.7
H17 -115.8 22.4 -64.9
H18 32.2 15.6 20.7
H19 35.2 43.0 -2.6
H20 116.4 -55.8 -34.0
H21 -17.6 344.0 -37.5
H22 -1.8 -53.9 -63.2
H23 24.0 17.1 -238.6
H24 -22.1 -2.2 -41.0
H25 36.2 -17.2 15.7
H26 6.6 -305.4 135.8
H27 -70.5 -51.6 19.7
H28 41.0 2.3 -194.8
H29 -233.1 83.0 110.1
H30 -73.1 -203.6 94.4

Work:
C1 5.4
C2 5.9
C3 11.0
C4 25.6
O5 -0.6
C6 0.6
C7 2.6
C8 12.6
C9 5.0
C10 15.3
C11 18.0
C12 14.0
H13 1.6
H14 1.1
H15 0.4
H16 -0.2
H17 2.3
H18 1.8
H19 0.7
H20 0.4
H21 10.2
H22 2.8
H23 1.6
H24 1.9
H25 -0.7
H26 4.3
H27 3.0
H28 7.7
H29 7.0
H30 6.6

Sum of the work: 168.1 kJ/mol. Energy above the relaxed shape: 167.6 kJ/mol

**N#C[C@H](Cc1ccc(C(F)(F)F)cc1)C(N)=O**

Positions:
N1 1.769 -0.575 2.994
C2 0.911 0.161 2.748
C3 -0.141 1.113 2.396
C4 -1.316 0.420 1.673
C5 -0.904 -0.201 0.365
C6 -0.965 0.540 -0.815
C7 -0.558 -0.018 -2.020
C8 -0.087 -1.326 -2.049
C9 0.400 -1.907 -3.343
F10 -0.283 -1.441 -4.392
F11 1.691 -1.610 -3.558
F12 0.303 -3.240 -3.362
C13 -0.022 -2.076 -0.881
C14 -0.435 -1.453 0.229
C15 0.367 2.289 1.547
N16 1.680 2.306 1.250
O17 -0.424 3.137 1.186
H18 -0.516 1.555 3.320
H19 -1.731 -0.336 2.337
H20 -2.070 1.186 1.507
H21 -1.330 1.558 -0.786
H22 -0.614 0.557 -2.933
H23 0.337 -3.094 -0.912
H24 -0.382 -2.097 1.228
H25 2.021 3.052 0.670
H26 2.298 1.560 1.513

Displacements:
N1 0.000 0.000 0.000
C2 0.000 0.000 0.000
C3 0.000 0.000 0.000
C4 0.000 0.000 0.000
C5 0.000 0.000 0.000
C6 0.000 0.000 0.000
C7 0.000 0.000 0.000
C8 0.000 0.000 0.000
C9 0.000 0.000 0.000
F10 0.000 0.000 0.000
F11 0.000 0.000 0.000
F12 0.000 0.000 0.000
C13 0.000 0.000 0.000
C14 -0.003 0.059 -0.091
C15 0.000 0.000 0.000
N16 0.000 0.000 0.000
O17 0.000 0.000 0.000
H18 0.000 0.000 0.000
H19 0.000 0.000 0.000
H20 0.000 0.000 0.000
H21 0.000 0.000 0.000
H22 0.000 0.000 0.000
H23 0.000 0.000 0.000
H24 0.000 0.000 0.000
H25 0.000 0.000 0.000
H26 0.000 0.000 0.000

Forces:
N1 3.0 -1.6 0.5
C2 -2.9 1.3 0.0
C3 1.6 0.1 -1.2
C4 7.6 -17.1 -0.5
C5 -61.1 210.2 -74.8
C6 -13.1 41.9 -11.3
C7 0.9 -1.3 3.6
C8 10.3 -5.2 -45.7
C9 0.2 4.6 0.4
F10 -1.5 0.9 -3.8
F11 0.8 0.0 -0.6
F12 -0.5 -2.1 1.1
C13 47.9 -19.6 -230.5
C14 23.9 -347.5 554.1
C15 -0.6 -1.5 -1.4
N16 -1.8 2.7 -1.0
O17 1.7 -0.6 0.5
H18 -0.6 -0.1 0.0
H19 -0.2 -3.0 1.4
H20 1.4 -2.0 -3.1
H21 -0.5 2.9 -6.0
H22 -0.3 0.0 -0.6
H23 -5.7 7.3 19.3
H24 -10.6 131.5 -201.6
H25 -0.2 -1.2 1.0
H26 0.6 -0.5 0.4

Work:
N1 0.0
C2 0.0
C3 0.0
C4 0.0
C5 0.0
C6 0.0
C7 0.0
C8 0.0
C9 0.0
F10 0.0
F11 0.0
F12 0.0
C13 0.0
C14 35.5
C15 0.0
N16 0.0
O17 0.0
H18 0.0
H19 0.0
H20 0.0
H21 0.0
H22 0.0
H23 0.0
H24 0.0
H25 0.0
H26 0.0

Sum of the work: 35.5 kJ/mol. Energy above the relaxed shape: 37.1 kJ/mol